**Geometry, calculated (isolated molecules, Å, at the energy minimum)**

20
C8H9NO2
H -1.4103 2.4680 2.1837
H -0.8179 -1.7441 -1.4172
H -4.0581 -2.1301 -1.6391
C 1.2957 0.9855 0.7696
H 3.1200 -0.9935 0.1679
C 2.7064 -0.8037 -0.8235
H 3.0583 0.1631 -1.1860
O 1.2931 -0.8595 -0.8063
H 3.0261 -1.5841 -1.5053
C 0.6448 0.0314 -0.0088
C -0.7577 -0.0519 -0.0017
O -3.1018 -2.1749 -1.7003
H -2.5571 0.7599 0.7961
H 1.0658 2.5975 2.1540
C 0.5512 1.8597 1.5549
H 2.3718 1.0551 0.7707
C -0.8358 1.7883 1.5718
C -1.4197 -1.0629 -0.8268
C -1.4795 0.8351 0.7964
N -2.6954 -1.1389 -0.8503
SMILES: COc1ccccc1/C=N/O

20
C8H9NO2
C -0.1599 0.4760 0.4411
C 1.9509 -0.6445 -0.1272
H -3.3592 -0.1286 -0.4709
H -2.0443 1.3934 0.9286
H -0.5324 2.9911 1.3347
O 2.3401 -1.8445 -1.9852
C 0.0001 2.2808 1.9685
C -1.5414 0.6186 0.3725
H 2.3768 -0.1496 0.7337
O 0.6358 1.2821 1.1936
C -2.2860 -0.2477 -0.4233
N 2.8490 -1.2198 -0.8390
C 0.4974 -0.5354 -0.2928
H 3.1418 -2.1640 -2.4042
H -2.2391 -1.9273 -1.7572
C -1.6602 -1.2518 -1.1448
H 0.7936 2.7945 2.5001
H -0.6943 1.8401 2.6852
H 0.2096 -2.1728 -1.6340
C -0.2783 -1.3905 -1.0794
SMILES: COc1ccccc1/C=N\O

15
C6H6N2O
O -0.6327 1.6978 -1.5429
C -0.3459 -1.0181 2.0191
N -0.4780 1.6788 -0.1623
C -0.1042 0.5624 -2.0339
C 0.3932 -0.2093 -1.0380
C 0.1280 0.5553 0.1340
C -0.1531 0.3739 -3.4423
H 1.5041 0.0284 1.6450
N -0.1829 0.1978 -4.5857
H 0.1931 1.0740 2.1680
H -0.0924 -1.2610 3.0487
H 0.8733 -1.1662 -1.1268
H -1.4177 -0.8366 1.9629
C 0.4325 0.2091 1.5523
H -0.1174 -1.8863 1.4020
SMILES: CCc1cc(C#N)on1